Calculated conformers (gas phase, atoms numbered as in the SMILES, hydrogens last, machine-learned potential, ±0.004 eV)

COC(=O)[C@@H]1CC[C@H](B(O)O)C1=O:

{"conformer": "1", "shape": "C1-O2-C3-O4 3°; O2-C3-C5-C6 -147°; C7-C8-B9-O10 -156°; C8-B9-O10-H23 6°; C8-B9-O11-H24 179°; hydrogen bond O10-H···O13 2.05 Å", "relative_energy_ev": 0.000}
{"conformer": "2", "shape": "C1-O2-C3-O4 2°; O2-C3-C5-C6 -127°; C7-C8-B9-O10 -83°; C8-B9-O10-H23 -3°; C8-B9-O11-H24 -177°; hydrogen bond O10-H···O4 1.84 Å", "relative_energy_ev": 0.003}
{"conformer": "3", "shape": "C1-O2-C3-O4 -2°; O2-C3-C5-C6 54°; C7-C8-B9-O10 25°; C8-B9-O10-H23 178°; C8-B9-O11-H24 6°; hydrogen bond O11-H···O13 2.06 Å", "relative_energy_ev": 0.026}
{"conformer": "4", "shape": "C1-O2-C3-O4 -2°; O2-C3-C5-C6 57°; C7-C8-B9-O10 27°; C8-B9-O10-H23 -1°; C8-B9-O11-H24 5°; hydrogen bond O11-H···O13 2.04 Å", "relative_energy_ev": 0.171}

CN(CCl)C(=O)CS(C)(=O)=O:

{"conformer": "1", "shape": "C1-N2-C3-Cl4 85°; C1-N2-C5-O6 10°; N2-C5-C7-S8 -91°; C5-C7-S8-C9 -59°", "relative_energy_ev": 0.000}
{"conformer": "2", "shape": "C1-N2-C3-Cl4 72°; C1-N2-C5-O6 -177°; N2-C5-C7-S8 92°; C5-C7-S8-C9 64°", "relative_energy_ev": 0.049}
{"conformer": "3", "shape": "C1-N2-C3-Cl4 -74°; C1-N2-C5-O6 165°; N2-C5-C7-S8 91°; C5-C7-S8-C9 59°", "relative_energy_ev": 0.058}

FC(F)(F)CCBr:

{"conformer": "1", "shape": "F1-C2-C5-C6 60°; C2-C5-C6-Br7 -179°", "relative_energy_ev": 0.000}
{"conformer": "2", "shape": "F1-C2-C5-C6 67°; C2-C5-C6-Br7 -77°", "relative_energy_ev": 0.069}

11
FC(F)(F)CCBr conformer 1, 0.000 eV
F -2.002 -0.130 -0.223
C -0.905 -0.894 -0.315
F -0.860 -1.649 0.790
F -1.079 -1.716 -1.353
C 0.342 -0.065 -0.477
C 0.537 0.871 0.697
Br 2.141 1.929 0.437
H 0.248 0.493 -1.407
H 1.182 -0.750 -0.571
H 0.674 0.333 1.628
H -0.280 1.577 0.794

11
FC(F)(F)CCBr conformer 2, 0.069 eV
F 0.765 1.837 -0.145
C -0.406 1.202 -0.132
F -0.929 1.358 1.093
F -1.213 1.838 -0.991
C -0.300 -0.256 -0.501
C 0.449 -1.109 0.501
Br 2.377 -0.888 0.406
H 0.146 -0.321 -1.491
H -1.326 -0.620 -0.565
H 0.273 -2.160 0.302
H 0.164 -0.881 1.522

NCO[C@@H]1CCc2cocc21:

{"conformer": "1", "shape": "H12-N1-C2-O3 -58°; N1-C2-O3-C4 179°; C2-O3-C4-C5 -178°", "relative_energy_ev": 0.000}
{"conformer": "2", "shape": "H12-N1-C2-O3 -59°; N1-C2-O3-C4 176°; C2-O3-C4-C5 -173°", "relative_energy_ev": 0.047}
{"conformer": "3", "shape": "H12-N1-C2-O3 -61°; N1-C2-O3-C4 -175°; C2-O3-C4-C5 -72°", "relative_energy_ev": 0.069}

C=C/C=C(/CC=C)C(=O)P(C)C:

{"conformer": "1", "shape": "C1-C2-C3-C4 -176°; C3-C4-C5-C6 -111°; C4-C5-C6-C7 -107°; C3-C4-C8-O9 -138°; C4-C8-P10-C11 44°", "relative_energy_ev": 0.000}
{"conformer": "2", "shape": "C1-C2-C3-C4 179°; C3-C4-C5-C6 -112°; C4-C5-C6-C7 9°; C3-C4-C8-O9 44°; C4-C8-P10-C11 163°", "relative_energy_ev": 0.018}
{"conformer": "3", "shape": "C1-C2-C3-C4 -178°; C3-C4-C5-C6 112°; C4-C5-C6-C7 116°; C3-C4-C8-O9 -45°; C4-C8-P10-C11 -161°", "relative_energy_ev": 0.027}
{"conformer": "4", "shape": "C1-C2-C3-C4 178°; C3-C4-C5-C6 -17°; C4-C5-C6-C7 118°; C3-C4-C8-O9 46°; C4-C8-P10-C11 164°", "relative_energy_ev": 0.053}
{"conformer": "5", "shape": "C1-C2-C3-C4 179°; C3-C4-C5-C6 127°; C4-C5-C6-C7 124°; C3-C4-C8-O9 -103°; C4-C8-P10-C11 48°", "relative_energy_ev": 0.119}

C=C/C=C(\CC=C)C(=O)P(C)C:

{"conformer": "1", "shape": "C1-C2-C3-C4 179°; C3-C4-C5-C6 94°; C4-C5-C6-C7 109°; C3-C4-C8-O9 161°; C4-C8-P10-C11 -69°", "relative_energy_ev": 0.000}
{"conformer": "2", "shape": "C1-C2-C3-C4 -180°; C3-C4-C5-C6 -88°; C4-C5-C6-C7 121°; C3-C4-C8-O9 162°; C4-C8-P10-C11 -172°", "relative_energy_ev": 0.003}
{"conformer": "3", "shape": "C1-C2-C3-C4 179°; C3-C4-C5-C6 96°; C4-C5-C6-C7 -121°; C3-C4-C8-O9 167°; C4-C8-P10-C11 -175°", "relative_energy_ev": 0.005}
{"conformer": "4", "shape": "C1-C2-C3-C4 -179°; C3-C4-C5-C6 83°; C4-C5-C6-C7 112°; C3-C4-C8-O9 -167°; C4-C8-P10-C11 174°", "relative_energy_ev": 0.026}